Computed isomers (isolated molecules, 298.15 K):

C6H5FN2O (±0.009 eV):

isomer,enthalpy above the lowest of these (eV)
O/N=C\c1ccc(F)nc1,0.077
O/N=C/c1ccc(F)nc1,0.000

C7H13NO (±0.008 eV):

isomer,enthalpy above the lowest of these (eV)
CCC/C=C\CC(N)=O,0.044
CCC/C=C/CC(N)=O,0.000

C12H16N4O3S (±0.04 eV):

isomer,enthalpy above the lowest of these (eV)
CC(=O)[C@]1(C)C[C@@]2(CSc3nnno3)N[C@]23CCO[C@H]13,3.640
C[C@H]1CCC[C@H]1NC(=O)O/N=C\c1cc(/C=N\O)sn1,2.946
O=S(=O)(Nc1cc2nocc2cn1)[C@H]1CCCCNC1,2.578
CS[C@]1(C)C[C@H](C(C)=O)[C@H](NC(=O)c2cnnnc2)O1,1.995
CCO[C@](OC)(C(N)=O)N(C)c1cncc2ncsc12,0.757
CCOc1cc(N(c2nc[nH]n2)C(C)C)c(C(=O)O)s1,0.720
O=C(Nc1cnc2c(n1)OCSC2)N[C@H]1CCCCO1,0.000